# Bond dissociation enthalpies, computed (isolated molecules, 298.15 K, from a machine-learned potential, ±1.9 kJ/mol)

## C#CC1CCC1F

| bond | radicals formed | bond dissociation enthalpy (kJ/mol) |
| --- | --- | --- |
| C-H | [C]#CC1CCC1F + hydrogen atom ([H]) | 558 |
| C-C | [C]#C + FC1[CH]CC1 | 531 |
| C-F | C#CC1[CH]CC1 + fluorine atom ([F]) | 491 |
| C-H | C#CC1[CH]CC1F + hydrogen atom ([H]) | 427 |
| C-H | C#CC1C[CH]C1F + hydrogen atom ([H]) | 426 |
| C-H | C#CC1CC[C]1F + hydrogen atom ([H]) | 424 |
| C-H | C#C[C]1CCC1F + hydrogen atom ([H]) | 379 |

## C#CC1CCC1SC

| bond | radicals formed | bond dissociation enthalpy (kJ/mol) |
| --- | --- | --- |
| C-H | [C]#CC1CCC1SC + hydrogen atom ([H]) | 557 |
| C-C | [C]#C + CSC1[CH]CC1 | 528 |
| C-H | C#CC1[CH]CC1SC + hydrogen atom ([H]) | 425 |
| C-H | C#CC1C[CH]C1SC + hydrogen atom ([H]) | 422 |
| C-H | C#CC1CC[C]1SC + hydrogen atom ([H]) | 395 |
| C-H | C#CC1CCC1S[CH2] + hydrogen atom ([H]) | 393 |
| C-H | C#C[C]1CCC1SC + hydrogen atom ([H]) | 371 |
| C-S | C#CC1[CH]CC1 + C[S] | 319 |
| C-S | C#CC1CCC1[S] + methyl radical ([CH3]) | 309 |

## C#CC1CCC1[Si](C)(C)C

| bond | radicals formed | bond dissociation enthalpy (kJ/mol) |
| --- | --- | --- |
| C-H | [C]#CC1CCC1[Si](C)(C)C + hydrogen atom ([H]) | 556 |
| C-C | [C]#C + C[Si](C)(C)C1[CH]CC1 | 521 |
| C-H | C#CC1[CH]CC1[Si](C)(C)C + hydrogen atom ([H]) | 423 |
| C-H | C#CC1CCC1[Si]([CH2])(C)C + hydrogen atom ([H]) | 423 |
| C-H | C#CC1C[CH]C1[Si](C)(C)C + hydrogen atom ([H]) | 412 |
| C-H | C#CC1CC[C]1[Si](C)(C)C + hydrogen atom ([H]) | 401 |
| C-Si | C#CC1CCC1[Si](C)C + methyl radical ([CH3]) | 387 |
| C-Si | C#CC1[CH]CC1 + C[Si](C)C | 381 |
| C-H | C#C[C]1CCC1[Si](C)(C)C + hydrogen atom ([H]) | 359 |